Reaction enthalpies from bond strengths (computed, isolated molecules, 298.15 K, bond dissociation enthalpies in kJ/mol, ±3 kJ/mol)

COc1cccc(C(=O)OCC2CC2)c1 + hydrogen sulfide, S -> COc1cccc(S)c1 + O=COCC1CC1
Broken: C-C in COc1cccc(C(=O)OCC2CC2)c1 449, S-H in hydrogen sulfide, S 380
Formed: C-S in COc1cccc(S)c1 366, C-H in O=COCC1CC1 413
ΔH = 829 - 779 = 50 kJ/mol